## Conformers (calculated, isolated molecules, atoms numbered as in the SMILES, hydrogens last, machine-learned potential, ±0.1 kcal/mol)

### CO/C=C\c1ccco1

conformer  shape                               energy above the lowest (kcal/mol)
1          C1-O2-C3-C4 180°; C3-C4-C5-C6 1°    0.00
2          C1-O2-C3-C4 177°; C3-C4-C5-C6 178°  2.17
3          C1-O2-C3-C4 -14°; C3-C4-C5-C6 137°  4.72

### CO/C=C/c1cccs1

conformer  shape                               energy above the lowest (kcal/mol)
1          C1-O2-C3-C4 -1°; C3-C4-C5-C6 180°   0.00
2          C1-O2-C3-C4 0°; C3-C4-C5-C6 0°      1.00
3          C1-O2-C3-C4 173°; C3-C4-C5-C6 178°  1.78
4          C1-O2-C3-C4 178°; C3-C4-C5-C6 -27°  2.84

### CO/C=C\c1cccs1

conformer  shape                                energy above the lowest (kcal/mol)
1          C1-O2-C3-C4 169°; C3-C4-C5-C6 -179°  0.00
2          C1-O2-C3-C4 -175°; C3-C4-C5-C6 0°    0.63
3          C1-O2-C3-C4 14°; C3-C4-C5-C6 65°     4.61

### COC/C=C/Br

conformer  shape                               energy above the lowest (kcal/mol)
1          C1-O2-C3-C4 -179°; O2-C3-C4-C5 0°   0.00
2          C1-O2-C3-C4 177°; O2-C3-C4-C5 123°  0.58
3          C1-O2-C3-C4 82°; O2-C3-C4-C5 10°    0.81
4          C1-O2-C3-C4 73°; O2-C3-C4-C5 116°   1.56

### COC/C=C\Br

conformer  shape                                energy above the lowest (kcal/mol)
1          C1-O2-C3-C4 180°; O2-C3-C4-C5 -179°  0.00
2          C1-O2-C3-C4 -73°; O2-C3-C4-C5 120°   0.02
3          C1-O2-C3-C4 -179°; O2-C3-C4-C5 0°    4.34

### COC/C=C/C(=O)O

conformer  shape                                                                    energy above the lowest (kcal/mol)
1          C1-O2-C3-C4 180°; O2-C3-C4-C5 0°; C4-C5-C6-O7 0°; C5-C6-O8-H16 -180°     0.00
2          C1-O2-C3-C4 -180°; O2-C3-C4-C5 0°; C4-C5-C6-O7 180°; C5-C6-O8-H16 -180°  0.45
3          C1-O2-C3-C4 83°; O2-C3-C4-C5 7°; C4-C5-C6-O7 0°; C5-C6-O8-H16 -180°      0.82
4          C1-O2-C3-C4 83°; O2-C3-C4-C5 8°; C4-C5-C6-O7 179°; C5-C6-O8-H16 -180°    1.18
5          C1-O2-C3-C4 -176°; O2-C3-C4-C5 -132°; C4-C5-C6-O7 1°; C5-C6-O8-H16 180°  1.39